**Heats of reaction, calculated (gas phase, 298.15 K, ±1.7 to 4 kJ/mol)**

reaction	type	heat of reaction (kJ/mol)	Gibbs energy of reaction (kJ/mol)	log10 K
C=CCOC=CO + water (O) -> C=CCOCC(O)O	addition of water to the C=C bond	-60	-11	1.9
C=CCOC=CO + 1,3-butadiene (C=CC=C) -> C=CCOC1CC=CCC1O	Diels-Alder reaction with 1,3-butadiene	-169	-106	18.6
C=CCOC=CO + 1,3-butadiene (C=CC=C) -> OC=COCC1CC=CCC1	Diels-Alder reaction with 1,3-butadiene	-172	-109	19.1
C=CCOC=CO + bromine (BrBr) -> C=CCOC(Br)C(O)Br	addition of bromine to the C=C bond	-124	-77	13.4
C=CCOC=CO + chlorine (ClCl) -> C=CC(Cl)OC=CO + hydrogen chloride (Cl)	chlorination of a saturated carbon	-135	-132	23.2
C=CCOC=CO + water (O) -> OC=COCCCO	addition of water to the C=C bond	-42	7	-1.3
C=CCOC=CO + hydrogen ([H][H]) -> C=CCOCCO	hydrogenation of the C=C bond	-106	-70	12.2
C=CCOC=CO + hydrogen bromide (Br) -> C=CCOC(Br)CO	addition of hydrogen bromide to the C=C bond	-71	-27	4.7
C=CCOC=Cc1ccc(C(F)(F)F)cc1 + nitric acid (O[N+](=O)[O-]) -> C=CCOC=Cc1ccc(C(F)(F)F)c([N+](=O)[O-])c1 + water (O)	nitration of the aromatic ring with nitric acid	-94	-86	15.1
C=CCOC=Cc1ccc(C(F)(F)F)cc1 + hydrogen bromide (Br) -> CC(Br)COC=Cc1ccc(C(F)(F)F)cc1	addition of hydrogen bromide to the C=C bond	-81	-32	5.6
C=CCOC=Cc1ccc(C(F)(F)F)cc1 + hydrogen bromide (Br) -> FC(F)(F)c1ccc(C=COCCCBr)cc1	addition of hydrogen bromide to the C=C bond	-78	-29	5.2
C=CCOC=Cc1ccc(C(F)(F)F)cc1 + methane (C) -> propene (C=CC) + COC=Cc1ccc(C(F)(F)F)cc1	exchange of groups with methane	16	7	-1.2
C=CCOC=Cc1ccc(C(F)(F)F)cc1 + water (O) -> C=CCOC(O)Cc1ccc(C(F)(F)F)cc1	addition of water to the C=C bond	-59	-10	1.7
C=CCOC=Cc1ccc(C(F)(F)F)cc1 + bromine (BrBr) -> FC(F)(F)c1ccc(C=COCC(Br)CBr)cc1	addition of bromine to the C=C bond	-122	-71	12.4
C=CCOC=Cc1ccc(C(F)(F)F)cc1 + 1,3-butadiene (C=CC=C) -> C=CCOC1CC=CCC1c1ccc(C(F)(F)F)cc1	Diels-Alder reaction with 1,3-butadiene	-151	-87	15.2
C=CCOC=Cc1ccc(C(F)(F)F)cc1 + chlorine (ClCl) -> C=CCOC=Cc1ccc(C(F)(F)F)c(Cl)c1 + hydrogen chloride (Cl)	chlorination of the aromatic ring	-110	-106	18.7
C=CCOC=Cc1ccc(F)cc1 + nitric acid (O[N+](=O)[O-]) -> C=CCOC=Cc1ccc(F)cc1[N+](=O)[O-] + water (O)	nitration of the aromatic ring with nitric acid	-110	-104	18.3
C=CCOC=Cc1ccc(F)cc1 + hydrogen ([H][H]) -> C=CCOCCc1ccc(F)cc1	hydrogenation of the C=C bond	-101	-64	11.3
C=CCOC=Cc1ccc(F)cc1 + methane (C) -> ethylene (C=C) + CCOC=Cc1ccc(F)cc1	exchange of groups with methane	16	10	-1.7
C=CCOC=Cc1ccc(F)cc1 + chlorine (ClCl) -> C=CCOC=Cc1ccc(F)c(Cl)c1 + hydrogen chloride (Cl)	chlorination of the aromatic ring	-110	-109	19.1
C=CCOC=Cc1ccc(F)cc1 + hydrogen chloride (Cl) -> Fc1ccc(C=COCCCCl)cc1	addition of hydrogen chloride to the C=C bond	-67	-23	4.0
C=CCOC=Cc1ccc(F)cc1 + nitric acid (O[N+](=O)[O-]) -> C=CCOC=Cc1ccc(F)c([N+](=O)[O-])c1 + water (O)	nitration of the aromatic ring with nitric acid	-97	-93	16.2
C=CCOC=Cc1ccc(F)cc1 + hydrogen bromide (Br) -> C=CCOC(Br)Cc1ccc(F)cc1	addition of hydrogen bromide to the C=C bond	-70	-24	4.3
C=CCOC=Cc1ccc(F)cc1 + hydrogen chloride (Cl) -> C=CCOC(Cl)Cc1ccc(F)cc1	addition of hydrogen chloride to the C=C bond	-60	-16	2.8
C=COCBr + ammonia (N) -> C=COCN + hydrogen bromide (Br)	exchange of bromine for amino	-6	-4	0.6
C=COCBr + 1,3-butadiene (C=CC=C) -> BrCOC1CC=CCC1	Diels-Alder reaction with 1,3-butadiene	-169	-109	19.1
C=COCBr + hydrogen chloride (Cl) -> C=COCCl + hydrogen bromide (Br)	exchange of bromine for chlorine	7	7	-1.2
C=COCBr + hydrogen bromide (Br) -> CC(Br)OCBr	addition of hydrogen bromide to the C=C bond	-85	-41	7.1
C=COCBr + hydrogen bromide (Br) -> BrCCOCBr	addition of hydrogen bromide to the C=C bond	-60	-19	3.4
C=COCBr + bromine (BrBr) -> BrCOC(Br)CBr	addition of bromine to the C=C bond	-118	-72	12.6
C=COCBr + hydrogen chloride (Cl) -> CC(Cl)OCBr	addition of hydrogen chloride to the C=C bond	-79	-35	6.2
C=COCBr + hydrogen ([H][H]) -> CCOCBr	hydrogenation of the C=C bond	-125	-91	16.0